## Computed electron affinities of radicals (gas phase, 298.15 K, from a machine-learned potential, ±0.5 kcal/mol)

radical,anion,electron affinity (kcal/mol)
[NH]Cc1cc(Cl)n[nH]1,[NH-]Cc1cc(Cl)n[nH]1,38.9
NCC1=CC(Cl)=N[N]1,NCc1cc(Cl)n[n-]1,74.5